Calculated positions (Å), molecules relaxed and distorted. Atoms in the order of the SMILES, hydrogens last

CC(=O)[C@H](C=O)Cc1ccccc1

1.095 eV higher:
{"atoms": ["C", "C", "O", "C", "C", "O", "C", "C", "C", "C", "C", "C", "C", "H", "H", "H", "H", "H", "H", "H", "H", "H", "H", "H", "H"],
 "positions": [[-0.883, -1.115, -2.036], [0.332, -1.488, -1.241], [0.488, -2.583, -0.744], [1.393, -0.412, -1.05], [2.734, -0.938, -1.509], [3.489, -0.308, -2.208], [1.491, -0.062, 0.451], [0.078, 0.38, 1.047], [-0.142, 1.822, 0.778], [-1.368, 2.32, 1.207], [-2.282, 1.478, 1.831], [-1.961, 0.139, 2.027], [-0.733, -0.356, 1.601], [-1.389, -0.289, -1.533], [-1.551, -1.966, -2.123], [-0.586, -0.76, -3.023], [1.158, 0.483, -1.625], [2.993, -1.943, -1.137], [1.769, -0.964, 0.996], [2.286, 0.673, 0.58], [0.569, 2.482, 0.297], [-1.606, 3.363, 1.055], [-3.233, 1.864, 2.166], [-2.666, -0.52, 2.515], [-0.488, -1.399, 1.752]]}

Relaxed:
{"atoms": ["C", "C", "O", "C", "C", "O", "C", "C", "C", "C", "C", "C", "C", "H", "H", "H", "H", "H", "H", "H", "H", "H", "H", "H", "H"],
 "positions": [[-0.883, -1.115, -2.036], [0.332, -1.488, -1.241], [0.488, -2.583, -0.744], [1.393, -0.412, -1.05], [2.734, -0.938, -1.509], [3.489, -0.308, -2.208], [1.491, -0.062, 0.451], [0.188, 0.48, 0.972], [-0.142, 1.822, 0.778], [-1.368, 2.32, 1.207], [-2.282, 1.478, 1.831], [-1.961, 0.139, 2.027], [-0.733, -0.356, 1.601], [-1.389, -0.289, -1.533], [-1.551, -1.966, -2.123], [-0.586, -0.76, -3.023], [1.158, 0.483, -1.625], [2.993, -1.943, -1.137], [1.769, -0.964, 0.996], [2.286, 0.673, 0.58], [0.569, 2.482, 0.297], [-1.606, 3.363, 1.055], [-3.233, 1.864, 2.166], [-2.666, -0.52, 2.515], [-0.488, -1.399, 1.752]]}

FC(F)(F)Oc1cccc2ccccc12

Relaxed:
{"atoms": ["F", "C", "F", "F", "O", "C", "C", "C", "C", "C", "C", "C", "C", "C", "C", "H", "H", "H", "H", "H", "H", "H"],
 "positions": [[3.357, 1.724, 1.902], [2.742, 0.713, 1.317], [3.669, -0.123, 0.847], [2.048, 0.045, 2.238], [1.957, 1.217, 0.347], [1.133, 0.304, -0.324], [1.653, -0.483, -1.312], [0.799, -1.36, -2.015], [-0.537, -1.411, -1.719], [-1.088, -0.587, -0.707], [-2.468, -0.617, -0.392], [-2.98, 0.194, 0.587], [-2.134, 1.074, 1.296], [-0.792, 1.127, 1.02], [-0.242, 0.296, 0.013], [2.705, -0.425, -1.545], [1.211, -1.988, -2.793], [-1.193, -2.082, -2.259], [-3.112, -1.292, -0.941], [-4.035, 0.163, 0.818], [-2.55, 1.71, 2.064], [-0.145, 1.8, 1.559]]}

1.397 eV higher:
{"atoms": ["F", "C", "F", "F", "O", "C", "C", "C", "C", "C", "C", "C", "C", "C", "C", "H", "H", "H", "H", "H", "H", "H"],
 "positions": [[3.357, 1.724, 1.902], [2.742, 0.713, 1.317], [3.669, -0.123, 0.847], [2.048, 0.045, 2.238], [1.957, 1.217, 0.347], [1.133, 0.304, -0.324], [1.653, -0.483, -1.312], [0.799, -1.36, -2.015], [-0.537, -1.411, -1.719], [-1.088, -0.587, -0.707], [-2.339, -0.481, -0.283], [-2.98, 0.194, 0.587], [-2.134, 1.074, 1.296], [-0.792, 1.127, 1.02], [-0.242, 0.296, 0.013], [2.705, -0.425, -1.545], [1.211, -1.988, -2.793], [-1.193, -2.082, -2.259], [-3.112, -1.292, -0.941], [-4.035, 0.163, 0.818], [-2.55, 1.71, 2.064], [-0.145, 1.8, 1.559]]}

COC(=O)/C=C/OCCO

3.111 eV higher:
{"atoms": ["C", "O", "C", "O", "C", "C", "O", "C", "C", "O", "H", "H", "H", "H", "H", "H", "H", "H", "H", "H"],
 "positions": [[1.629, -1.483, 3.614], [1.51, -1.305, 2.177], [0.383, -0.555, 2.011], [-0.265, -0.167, 2.99], [0.172, -0.187, 0.505], [-0.88, 0.414, 0.238], [-1.303, 0.861, -1.119], [-0.444, 0.307, -2.131], [-0.972, 0.872, -3.407], [-1.0, 2.394, -3.448], [1.821, -0.646, 4.22], [2.64, -2.283, 3.572], [0.826, -1.929, 3.986], [0.994, -0.674, -0.144], [-1.579, 0.896, 0.806], [-0.346, -0.727, -2.044], [0.744, 0.773, -1.937], [-0.396, 0.59, -4.156], [-1.944, 0.529, -3.463], [-1.521, 2.664, -2.734]]}

Relaxed:
{"atoms": ["C", "O", "C", "O", "C", "C", "O", "C", "C", "O", "H", "H", "H", "H", "H", "H", "H", "H", "H", "H"],
 "positions": [[1.693, -1.583, 3.61], [1.459, -1.265, 2.235], [0.34, -0.549, 2.017], [-0.404, -0.198, 2.902], [0.172, -0.273, 0.585], [-0.895, 0.445, 0.207], [-1.236, 0.801, -1.037], [-0.371, 0.376, -2.089], [-0.95, 0.928, -3.365], [-0.94, 2.339, -3.379], [1.788, -0.674, 4.198], [2.617, -2.149, 3.624], [0.872, -2.175, 4.005], [0.912, -0.659, -0.096], [-1.6, 0.804, 0.943], [-0.332, -0.716, -2.114], [0.631, 0.775, -1.916], [-0.342, 0.6, -4.206], [-1.962, 0.539, -3.5], [-1.451, 2.637, -2.623]]}

CN(CCC(=O)O)C(=O)CC1CCC1

2.005 eV higher:
{"atoms": ["C", "N", "C", "C", "C", "O", "O", "C", "O", "C", "C", "C", "C", "C", "H", "H", "H", "H", "H", "H", "H", "H", "H", "H", "H", "H", "H", "H", "H", "H", "H"],
 "positions": [[2.174, -1.191, 0.588], [0.678, -1.292, 0.859], [0.064, -2.604, 1.002], [-0.807, -2.919, -0.22], [0.016, -3.292, -1.365], [1.203, -3.45, -1.411], [-0.71, -3.516, -2.53], [-0.108, -0.222, 0.883], [-1.373, -0.262, 1.153], [0.52, 1.174, 0.711], [-0.505, 2.314, 0.528], [-1.259, 2.252, -0.781], [-1.192, 3.883, -0.629], [0.081, 3.662, 0.241], [2.509, -0.367, 1.181], [2.632, -2.186, 0.972], [2.314, -1.196, -0.383], [-0.641, -2.513, 1.931], [0.784, -3.317, 1.2], [-1.373, -3.882, 0.09], [-1.506, -2.176, -0.392], [-0.107, -3.68, -3.217], [1.235, 1.371, 1.609], [1.237, 1.055, -0.138], [-1.072, 2.202, 1.5], [-0.747, 1.889, -1.581], [-2.19, 1.784, -0.673], [-1.944, 4.362, -0.055], [-1.032, 4.34, -1.625], [1.0, 3.636, -0.275], [0.256, 4.412, 1.077]]}

Relaxed:
{"atoms": ["C", "N", "C", "C", "C", "O", "O", "C", "O", "C", "C", "C", "C", "C", "H", "H", "H", "H", "H", "H", "H", "H", "H", "H", "H", "H", "H", "H", "H", "H", "H"],
 "positions": [[2.116, -1.258, 0.607], [0.686, -1.314, 0.861], [0.028, -2.601, 1.026], [-0.805, -3.002, -0.18], [0.027, -3.301, -1.392], [1.23, -3.376, -1.422], [-0.734, -3.5, -2.485], [-0.102, -0.207, 0.929], [-1.306, -0.299, 1.142], [0.568, 1.139, 0.728], [-0.443, 2.25, 0.573], [-1.29, 2.308, -0.716], [-1.163, 3.847, -0.674], [0.072, 3.668, 0.239], [2.559, -0.403, 1.11], [2.574, -2.16, 1.003], [2.344, -1.21, -0.457], [-0.631, -2.544, 1.891], [0.798, -3.346, 1.212], [-1.392, -3.896, 0.043], [-1.52, -2.216, -0.421], [-0.125, -3.704, -3.206], [1.222, 1.335, 1.584], [1.216, 1.101, -0.151], [-1.103, 2.278, 1.439], [-0.734, 1.892, -1.56], [-2.281, 1.862, -0.686], [-1.992, 4.294, -0.129], [-1.027, 4.376, -1.613], [0.989, 3.618, -0.35], [0.215, 4.368, 1.06]]}